## Calculated conformers (isolated molecules, atoms numbered as in the SMILES, hydrogens last, from a machine-learned potential, ±0.4 kJ/mol)

### CC(=O)N[C@H]1CSN[C@H](Cl)C[C@@H]1N

conformer	shape	energy above the lowest (kJ/mol)
1	C1-C2-N4-C5 170°; C2-N4-C5-C6 73°; C11-C12-N13-H26 61°	0.00
2	C1-C2-N4-C5 170°; C2-N4-C5-C6 73°; C11-C12-N13-H26 -56°	0.84
3	C1-C2-N4-C5 169°; C2-N4-C5-C6 143°; C11-C12-N13-H26 -70°	7.15
4	C1-C2-N4-C5 -177°; C2-N4-C5-C6 -68°; C11-C12-N13-H26 55°	7.22
5	C1-C2-N4-C5 -171°; C2-N4-C5-C6 78°; C11-C12-N13-H26 -174°	9.48

### N#Cc1ccc([C@H]2C(=O)NC(=O)[C@H]2C(=O)O)cc1

conformer	shape	energy above the lowest (kJ/mol)
1	C5-C6-C7-C8 148°; C11-C13-C14-O15 44°; C13-C14-O16-H24 -178°	0.00
2	C5-C6-C7-C8 -73°; C11-C13-C14-O15 160°; C13-C14-O16-H24 5°; hydrogen bond O16-H···O12 1.82 Å	1.63
3	C5-C6-C7-C8 -19°; C11-C13-C14-O15 -135°; C13-C14-O16-H24 178°	2.21

### COC(=O)C[C@H](C)CC(C)=O

conformer	shape	energy above the lowest (kJ/mol)
1	C1-O2-C3-O4 6°; O2-C3-C5-C6 89°; C3-C5-C6-C7 178°; C5-C6-C8-C9 -80°; C6-C8-C9-C10 156°	0.00
2	C1-O2-C3-O4 0°; O2-C3-C5-C6 -179°; C3-C5-C6-C7 -170°; C5-C6-C8-C9 -167°; C6-C8-C9-C10 -176°	5.95

### Clc1ccc(/C=C/c2cccc(C3CC3)c2)cc1

conformer	shape	energy above the lowest (kJ/mol)
1	C4-C5-C6-C7 1°; C6-C7-C8-C9 -176°; C11-C12-C13-C14 146°	0.00
2	C4-C5-C6-C7 0°; C6-C7-C8-C9 -2°; C11-C12-C13-C14 35°	0.03
3	C4-C5-C6-C7 -179°; C6-C7-C8-C9 178°; C11-C12-C13-C14 -60°	3.79
4	C4-C5-C6-C7 -171°; C6-C7-C8-C9 8°; C11-C12-C13-C14 -123°	4.01
5	C4-C5-C6-C7 -174°; C6-C7-C8-C9 7°; C11-C12-C13-C14 131°	4.02

### Clc1ccc(/C=C\c2cccc(C3CC3)c2)cc1

conformer	shape	energy above the lowest (kJ/mol)
1	C4-C5-C6-C7 -44°; C6-C7-C8-C9 141°; C11-C12-C13-C14 -143°	0.00
2	C4-C5-C6-C7 -145°; C6-C7-C8-C9 -139°; C11-C12-C13-C14 -36°	3.10
3	C4-C5-C6-C7 -45°; C6-C7-C8-C9 145°; C11-C12-C13-C14 -148°	4.14
4	C4-C5-C6-C7 -145°; C6-C7-C8-C9 43°; C11-C12-C13-C14 -36°	4.23

### C#CC[C@H]1C(=O)NC(=O)[C@H]1[C@H]1CO1

conformer	shape	energy above the lowest (kJ/mol)
1	C2-C3-C4-C5 172°; C8-C10-C11-C12 -24°	0.00
2	C2-C3-C4-C5 -60°; C8-C10-C11-C12 -162°	12.47
3	C2-C3-C4-C5 171°; C8-C10-C11-C12 -149°	13.56
4	C2-C3-C4-C5 -57°; C8-C10-C11-C12 -40°	15.01
5	C2-C3-C4-C5 -49°; C8-C10-C11-C12 -26°	17.79